**Geometry (computed, isolated molecules, Å, at the energy minimum)**

16
C4H8N2O2
C 1.6050 0.3936 -1.2015
H 2.2479 0.1815 -2.0525
H 1.8743 1.3689 -0.7889
H -1.2890 -0.4900 2.6721
C -1.2688 -0.5831 0.6584
H -0.2808 2.1670 -0.8142
H -0.0351 -1.3511 2.0456
H -0.9158 -1.2750 -0.1048
H -2.3383 -0.4088 0.5261
O 0.2783 0.3763 -1.6632
N -1.0150 -1.1268 1.9387
N 2.0496 -1.4523 0.6206
O -0.5970 0.6882 0.4783
H -1.5737 1.0214 -1.3104
C 1.8549 -0.6321 -0.1699
C -0.5966 1.1223 -0.8345

Structure: N#CCOCOCN

36
C10H13F5N2O4S2
C 0.6818 -1.2780 -1.2250
C -0.4646 -2.7416 0.5044
N 0.6312 -2.5587 1.3684
C -1.8089 2.6253 -0.7391
C -1.7082 -1.9370 -1.5551
S -0.1710 2.0556 -1.0639
F -1.6411 -2.9035 1.1931
C -1.0404 -0.2841 0.2300
N 3.3624 0.9972 -1.5229
H 1.9385 3.0313 1.0961
F -1.9527 -0.8700 -2.3288
C 2.0059 2.1883 1.7735
H 2.7950 1.5007 1.4828
F -1.3103 -2.9174 -2.3613
H 2.1448 2.5070 2.8053
O 0.6413 0.1660 2.6241
S 0.4676 1.3373 1.8039
H 1.7486 -0.6622 0.5146
C 1.3305 -0.1819 -0.3721
C -0.6424 -1.5878 -0.5072
F -2.8708 -2.2925 -1.0126
O 0.7325 3.1208 -0.7507
H 0.4853 -0.8931 -2.2220
H -1.2759 -0.4845 1.2733
H 0.7894 -3.4142 1.8843
F -0.2715 -3.9061 -0.1563
O -0.5905 2.2506 2.1156
C 0.1526 0.6986 0.1236
H -1.9220 2.8045 0.3261
H -1.8602 3.5622 -1.2911
H 0.4818 -1.7952 2.0193
H 1.3218 -2.1533 -1.2936
H -1.9366 0.1422 -0.2069
C 2.4350 0.5042 -1.0402
H -2.5360 1.9220 -1.1312
O -0.1430 1.4474 -2.3582

Structure: CS(=O)(=O)C1(S(C)(=O)=O)C[C@@](C(N)(F)F)(C(F)(F)F)C[C@H]1C#N

28
C9H15NO3
H 0.9611 -1.0348 -0.7652
H -2.6173 -1.0403 -4.2196
H -0.0171 -1.2833 0.6847
C -2.5025 -1.4950 -3.2391
N -1.6171 -0.3602 -1.2845
C 2.5407 -0.6116 1.4249
C -1.3186 1.1297 0.5810
H 3.0333 -1.1206 0.5918
O -0.2461 -0.7237 -3.0373
O -2.5166 1.0547 0.7559
H 0.2810 0.2692 2.6917
H -2.5590 -0.3233 -0.9297
C 0.7174 1.0130 2.0175
H -2.2539 -2.5440 -3.3856
C -0.3947 1.9150 1.4709
H -3.4392 -1.4237 -2.6911
H -0.1426 1.0989 -1.1963
H 4.1829 -0.3695 2.4473
H 2.0991 -1.3727 2.0784
C 1.4467 0.2886 0.8905
C 0.4617 -0.5246 0.0577
C -1.3524 -0.8250 -2.5308
H 1.4203 1.6033 2.6016
O 3.4671 0.1900 2.1446
C -0.6312 0.3718 -0.5386
H 0.0557 2.7098 0.8698
H 1.9221 1.0356 0.2452
H -0.9811 2.3727 2.2643

Structure: CC(=O)N[C@@H]1C[C@H](CO)CCC1=O

19
C7H9FO2
H -1.4747 -1.1256 -2.4755
C 0.5924 1.0086 3.5155
H 1.6742 -0.0794 1.9919
H 0.0277 1.1566 -1.0416
O 1.4652 1.2271 4.2875
C 0.6929 0.2913 2.2422
C -0.2804 -0.6116 0.1292
F -0.6640 1.4442 3.7770
H -1.6742 0.7335 -0.8077
H 1.1070 -1.3758 -0.9745
H -1.3285 0.4786 1.7193
H 1.0609 0.4597 -3.1362
O 1.0263 -1.1082 -0.0541
C -0.3542 0.1000 1.4375
C -0.6800 -0.4029 -2.3214
H -0.9992 -1.4422 0.1600
C -0.6819 0.3285 -1.0167
C 0.2573 -0.2550 -3.2583
H 0.2333 -0.8273 -4.1741

Structure: C=CC[C@@H](O)/C=C/C(=O)F